## Conformers (calculated, gas phase, atoms numbered as in the SMILES, hydrogens last, ±0.4 kJ/mol)

### CCN1CN[C@H]2C[C@@H](NC(=O)c3cccnc3C(=O)OC)[C@@H]21

| conformer | shape | ΔE (kJ/mol) |
| --- | --- | --- |
| 1 | C1-C2-N3-C4 -178°; C7-C8-N9-C10 -139°; C8-N9-C10-O11 -1°; N9-C10-C12-C13 150°; N16-C17-C18-O19 -121°; hydrogen bond N9-H···O19 1.89 Å | 0.00 |
| 2 | C1-C2-N3-C4 69°; C7-C8-N9-C10 -125°; C8-N9-C10-O11 -3°; N9-C10-C12-C13 148°; N16-C17-C18-O19 -123°; hydrogen bond N9-H···O19 1.88 Å | 5.14 |
| 3 | C1-C2-N3-C4 180°; C7-C8-N9-C10 -136°; C8-N9-C10-O11 1°; N9-C10-C12-C13 -39°; N16-C17-C18-O19 -59° | 9.18 |
| 4 | C1-C2-N3-C4 -177°; C7-C8-N9-C10 -114°; C8-N9-C10-O11 163°; N9-C10-C12-C13 -84°; N16-C17-C18-O19 154° | 11.94 |
| 5 | C1-C2-N3-C4 -179°; C7-C8-N9-C10 -96°; C8-N9-C10-O11 -7°; N9-C10-C12-C13 50°; N16-C17-C18-O19 51° | 12.06 |

### CCN1CNC[C@]2(CN)[C@H]1CCN(C(C)(C)C)[C@@H]2N

| conformer | shape | ΔE (kJ/mol) |
| --- | --- | --- |
| 1 | C1-C2-N3-C4 69°; C6-C7-C8-N9 55°; C7-C8-N9-H32 64°; C12-N13-C14-C15 -169°; N13-C18-N19-H49 -64°; C2 on N3 equatorial; C8 on C7 equatorial; C18 on C7 axial; C11 on C10 equatorial; C6 on C7 equatorial; C8 on C7 axial; N3 on C10 axial; C14 on N13 equatorial; N19 on C18 axial; hydrogen bond N5-H···N19 2.23 Å | 0.00 |
| 2 | C1-C2-N3-C4 -63°; C6-C7-C8-N9 -70°; C7-C8-N9-H32 -84°; C12-N13-C14-C15 75°; N13-C18-N19-H49 -64°; C2 on N3 equatorial; C8 on C7 equatorial; C18 on C7 axial; C11 on C10 equatorial; C6 on C7 equatorial; C8 on C7 axial; N3 on C10 axial; C14 on N13 equatorial; N19 on C18 axial; hydrogen bond N5-H···N19 2.23 Å; hydrogen bond N19-H···N3 2.28 Å | 2.76 |
| 3 | C1-C2-N3-C4 -130°; C6-C7-C8-N9 64°; C7-C8-N9-H32 -155°; C12-N13-C14-C15 -44°; N13-C18-N19-H49 -64°; C2 on N3 equatorial; C8 on C7 equatorial; C18 on C7 axial; C11 on C10 equatorial; C6 on C7 equatorial; C8 on C7 axial; N3 on C10 axial; C14 on N13 equatorial; N19 on C18 axial; hydrogen bond N5-H···N19 2.21 Å | 2.79 |
| 4 | C1-C2-N3-C4 71°; C6-C7-C8-N9 176°; C7-C8-N9-H32 88°; C12-N13-C14-C15 76°; N13-C18-N19-H49 -63°; C2 on N3 equatorial; C8 on C7 equatorial; C18 on C7 axial; C11 on C10 equatorial; C6 on C7 equatorial; C8 on C7 axial; N3 on C10 axial; C14 on N13 equatorial; N19 on C18 axial; hydrogen bond N5-H···N19 2.22 Å; hydrogen bond N9-H···N13 2.16 Å | 9.89 |
| 5 | C1-C2-N3-C4 -69°; C6-C7-C8-N9 173°; C7-C8-N9-H32 90°; C12-N13-C14-C15 -45°; N13-C18-N19-H49 154°; C2 on N3 equatorial; C8 on C7 equatorial; C18 on C7 axial; C11 on C10 equatorial; C6 on C7 equatorial; C8 on C7 axial; N3 on C10 axial; C14 on N13 equatorial; N19 on C18 axial; hydrogen bond N9-H···N13 2.14 Å | 23.08 |

### CCN1CNC[C@@]2(CN)[C@H]1CCN(C(C)(C)C)[C@H]2N

| conformer | shape | ΔE (kJ/mol) |
| --- | --- | --- |
| 1 | C1-C2-N3-C4 -62°; C6-C7-C8-N9 54°; C7-C8-N9-H32 178°; C12-N13-C14-C15 47°; N13-C18-N19-H49 77°; C2 on N3 equatorial; C8 on C7 axial; C18 on C7 equatorial; C11 on C10 equatorial; C6 on C7 equatorial; C8 on C7 axial; N3 on C10 equatorial; C14 on N13 equatorial; N19 on C18 axial; hydrogen bond N5-H···N9 2.15 Å; hydrogen bond N9-H···N3 2.27 Å | 0.00 |
| 2 | C1-C2-N3-C4 67°; C6-C7-C8-N9 -58°; C7-C8-N9-H32 -165°; C12-N13-C14-C15 -74°; N13-C18-N19-H49 -68°; C2 on N3 equatorial; C8 on C7 axial; C18 on C7 equatorial; C11 on C10 equatorial; C6 on C7 equatorial; C8 on C7 axial; N3 on C10 equatorial; C14 on N13 equatorial; N19 on C18 axial | 0.45 |
| 3 | C1-C2-N3-C4 -140°; C6-C7-C8-N9 57°; C7-C8-N9-H32 174°; C12-N13-C14-C15 45°; N13-C18-N19-H49 -58°; C2 on N3 equatorial; C8 on C7 axial; C18 on C7 equatorial; C11 on C10 equatorial; C6 on C7 equatorial; C8 on C7 axial; N3 on C10 equatorial; C14 on N13 equatorial; N19 on C18 axial; hydrogen bond N5-H···N9 2.15 Å; hydrogen bond N9-H···N3 2.23 Å | 4.69 |
| 4 | C1-C2-N3-C4 -137°; C6-C7-C8-N9 -45°; C7-C8-N9-H32 83°; C12-N13-C14-C15 -74°; N13-C18-N19-H49 -178°; C2 on N3 equatorial; C8 on C7 axial; C18 on C7 equatorial; C11 on C10 equatorial; C6 on C7 equatorial; C8 on C7 axial; N3 on C10 equatorial; C14 on N13 equatorial; N19 on C18 axial | 10.91 |
| 5 | C1-C2-N3-C4 -63°; C6-C7-C8-N9 60°; C7-C8-N9-H32 38°; C12-N13-C14-C15 -73°; N13-C18-N19-H49 51°; C2 on N3 equatorial; C8 on C7 axial; C18 on C7 equatorial; C11 on C10 equatorial; C6 on C7 equatorial; C8 on C7 axial; N3 on C10 equatorial; C14 on N13 equatorial; N19 on C18 axial; hydrogen bond N9-H···N3 2.26 Å | 15.21 |

### CCN1CNC[C@H]2CC[C@H](F)[C@H](C(=O)Oc3ccccn3)[C@H]21

| conformer | shape | ΔE (kJ/mol) |
| --- | --- | --- |
| 1 | C1-C2-N3-C4 -63°; C10-C12-C13-O14 -40°; C12-C13-O15-C16 176°; C13-O15-C16-C17 73°; C2 on N3 equatorial; C8 on C7 axial; C12 on C22 equatorial; C6 on C7 equatorial; F11 on C10 equatorial; C13 on C12 axial; N3 on C22 axial | 0.00 |
| 2 | C1-C2-N3-C4 -151°; C10-C12-C13-O14 -75°; C12-C13-O15-C16 177°; C13-O15-C16-C17 -60°; C2 on N3 axial; C8 on C7 equatorial; C12 on C22 axial; C6 on C7 axial; F11 on C10 axial; C13 on C12 equatorial; N3 on C22 equatorial | 0.71 |
| 3 | C1-C2-N3-C4 -153°; C10-C12-C13-O14 -89°; C12-C13-O15-C16 -177°; C13-O15-C16-C17 -63°; C2 on N3 axial; C8 on C7 equatorial; C12 on C22 axial; C6 on C7 axial; F11 on C10 axial; C13 on C12 equatorial; N3 on C22 equatorial | 0.72 |
| 4 | C1-C2-N3-C4 -162°; C10-C12-C13-O14 90°; C12-C13-O15-C16 176°; C13-O15-C16-C17 -58°; C2 on N3 axial; C8 on C7 equatorial; C12 on C22 axial; C6 on C7 axial; F11 on C10 axial; C13 on C12 equatorial; N3 on C22 equatorial | 1.51 |
| 5 | C1-C2-N3-C4 -62°; C10-C12-C13-O14 -31°; C12-C13-O15-C16 178°; C13-O15-C16-C17 -58°; C2 on N3 equatorial; C8 on C7 axial; C12 on C22 equatorial; C6 on C7 equatorial; F11 on C10 equatorial; C13 on C12 axial; N3 on C22 axial | 12.34 |

### CCN1CNC[C@H]2CC[C@H](F)[C@H](C(=O)Oc3ccccn3)[C@@H]21

| conformer | shape | ΔE (kJ/mol) |
| --- | --- | --- |
| 1 | C1-C2-N3-C4 79°; C10-C12-C13-O14 -55°; C12-C13-O15-C16 169°; C13-O15-C16-C17 -63° | 0.00 |
| 2 | C1-C2-N3-C4 80°; C10-C12-C13-O14 -57°; C12-C13-O15-C16 171°; C13-O15-C16-C17 -68° | 2.36 |
| 3 | C1-C2-N3-C4 79°; C10-C12-C13-O14 120°; C12-C13-O15-C16 -171°; C13-O15-C16-C17 -56° | 4.56 |
| 4 | C1-C2-N3-C4 -60°; C10-C12-C13-O14 -56°; C12-C13-O15-C16 179°; C13-O15-C16-C17 65° | 5.24 |
| 5 | C1-C2-N3-C4 -62°; C10-C12-C13-O14 120°; C12-C13-O15-C16 -173°; C13-O15-C16-C17 -59° | 9.25 |

### CCN1CNC[C@H]2CC[C@H](F)[C@@H](C(=O)Oc3ccccn3)[C@H]21

| conformer | shape | ΔE (kJ/mol) |
| --- | --- | --- |
| 1 | C1-C2-N3-C4 -59°; C10-C12-C13-O14 2°; C12-C13-O15-C16 -176°; C13-O15-C16-C17 -71° | 0.00 |
| 2 | C1-C2-N3-C4 -64°; C10-C12-C13-O14 -133°; C12-C13-O15-C16 177°; C13-O15-C16-C17 80°; C2 on N3 axial; C8 on C7 equatorial; C12 on C22 axial; C6 on C7 axial; F11 on C10 axial; C13 on C12 axial; N3 on C22 equatorial | 4.43 |
| 3 | C1-C2-N3-C4 -153°; C10-C12-C13-O14 40°; C12-C13-O15-C16 -176°; C13-O15-C16-C17 -106° | 6.46 |
| 4 | C1-C2-N3-C4 -155°; C10-C12-C13-O14 -128°; C12-C13-O15-C16 -178°; C13-O15-C16-C17 -44°; C2 on N3 axial; C8 on C7 equatorial; C12 on C22 axial; C6 on C7 axial; F11 on C10 axial; C13 on C12 axial; N3 on C22 equatorial | 6.54 |
| 5 | C1-C2-N3-C4 73°; C10-C12-C13-O14 -139°; C12-C13-O15-C16 173°; C13-O15-C16-C17 104°; C2 on N3 equatorial; C8 on C7 equatorial; C12 on C22 axial; C6 on C7 axial; F11 on C10 axial; C13 on C12 axial; N3 on C22 equatorial | 8.34 |